Bond dissociation enthalpies, computed (isolated molecules, 298.15 K, ±0.02 eV)

C#CCC(=N)OCCO:

bond: radicals formed, bond dissociation enthalpy (eV)
- C-H: [C]#CCC(=N)OCCO + [H], 5.805
- C-C: [C]#C + [CH2]C(=N)OCCO, 5.175
- O-H: C#CCC(=N)OCC[O] + [H], 4.661
- N-H: C#CCC(=[N])OCCO + [H], 4.425
- C-O: C#CC[C]=N + [O]CCO, 4.416
- C-H: C#CCC(=N)O[CH]CO + [H], 4.329
- C-O: C#CCC(=N)OC[CH2] + [OH], 4.188
- C-H: C#CCC(=N)OC[CH]O + [H], 3.933
- C-C: C#CCC(=N)O[CH2] + [CH2]O, 3.833
- C-H: C#C[CH]C(=N)OCCO + [H], 3.716
- C-O: C#CCC(=N)[O] + [CH2]CO, 3.681
- C-C: C#C[CH2] + N=[C]OCCO, 3.658

C#CCC(=N)OC[N+](=O)[O-]:

- C-H: [C]#CCC(=N)OC[N+](=O)[O-] + [H], 5.810
- C-C: [C]#C + [CH2]C(=N)OC[N+](=O)[O-], 5.146
- N-H: C#CCC(=[N])OC[N+](=O)[O-] + [H], 4.478
- C-O: C#CC[C]=N + [O]C[N+](=O)[O-], 4.372
- C-H: C#CCC(=N)O[CH][N+](=O)[O-] + [H], 4.327
- C-C: C#C[CH2] + N=[C]OC[N+](=O)[O-], 3.749
- C-H: C#C[CH]C(=N)OC[N+](=O)[O-] + [H], 3.714
- C-O: C#CCC(=N)[O] + [CH2][N+](=O)[O-], 3.549
- C-N: C#CCC(=N)O[CH2] + O=[N+][O-], 2.591